Tautomers, computed (gas phase, 298.15 K, from a machine-learned potential, ±0.6 kcal/mol):

tautomer A	tautomer B	ΔH (A to B) (kcal/mol)	ΔG (A to B) (kcal/mol)	B at equilibrium (%)
CCC1CCC(O)=C(c2ccccc2)C1	CCC1CCC(=O)C(c2ccccc2)C1	-5.1	-5.2	>99
CCC1CC=C(O)C(c2ccccc2)C1	CCC1CCC(=O)C(c2ccccc2)C1	-8.4	-8.5	>99
CCC1CC=C(O)CC1	CCC1CCC(=O)CC1	-9.4	-9.6	>99
CN(C)C1=C(O)CCC(=C(O)O)C1	CN(C)C1CC(C(=O)O)CCC1=O	-29.9	-29.1	>99
CN(C)C1CC(=C(O)O)CCC1=O	CN(C)C1CC(C(=O)O)CCC1=O	-26.2	-25.3	>99
CN(C)C1CC(=C(O)O)CC=C1O	CN(C)C1CC(C(=O)O)CCC1=O	-31.4	-31.1	>99
CN(C)C1CC(C(=O)O)CC=C1O	CN(C)C1CC(C(=O)O)CCC1=O	-6.6	-7.2	>99